Computed electron affinities of radicals (isolated molecules, 298.15 K, machine-learned potential, ±0.5 kcal/mol):

| radical | anion | electron affinity (kcal/mol) |
| --- | --- | --- |
| CN(C)N=CC=CC[O] | CN(C)N=CC=CC[O-] | 49.5 |